Geometry, calculated (gas phase, Å, at the energy minimum)

20
C8H6N6
C 2.6129 -0.3791 -1.6280
H 1.9074 -0.6756 1.6645
C -1.9188 -0.0224 -0.0154
H 3.4153 -0.1586 -2.3167
N -0.9320 -1.3288 -1.6716
H -2.9904 0.2827 2.9928
H 1.1226 -0.7795 -3.1513
C -2.5281 0.5272 2.0455
H 3.7970 -0.1129 0.1560
N -1.9688 -0.9625 -1.0947
N -1.4641 2.1106 0.6275
C 1.3528 -0.7125 -2.0989
C 1.7695 -0.6596 0.5916
N -1.4319 1.1773 -0.3189
C 2.8278 -0.3519 -0.2549
H -1.9671 2.5616 2.5608
C 0.3576 -0.9525 -1.1594
N -2.5290 -0.4018 1.1073
C -1.9748 1.7866 1.8089
N 0.5421 -0.9485 0.1550

Structure: c1ccc(/N=N\c2nccnn2)nc1

42
C13H24N4O
C 0.9425 -1.4592 -2.1175
H -5.2383 1.2313 1.6581
H 3.7099 0.3857 0.8433
H 2.4876 -2.5315 0.7764
H -2.9046 1.7389 1.5948
N -0.1224 0.8454 -3.4454
H 2.1442 -3.1848 -1.6224
C 0.5658 0.2187 -0.2003
H 1.7964 -0.9047 -2.5194
H 3.0351 -1.2953 -0.3339
H 1.6927 2.4670 1.0060
C 1.4565 -2.4963 -1.1299
H -2.2419 0.0463 0.0156
H 1.3442 0.1993 2.5249
H -0.1392 1.3207 1.5098
O -1.9159 0.8095 -2.0895
H 0.6129 -3.0896 -0.7665
C -0.5446 0.9669 0.5599
H -1.9554 0.8538 2.7911
N 2.3289 1.8721 0.4905
C -4.9926 0.2363 2.0056
C 2.1442 -1.8075 0.0378
H 3.3082 1.3584 2.2514
N -1.6953 0.1311 0.8667
H 0.4466 -1.9429 -2.9612
C 1.6252 1.2512 -0.6285
H -3.4961 -1.1485 2.4952
H 1.1619 2.0366 -1.2275
C -0.0473 -0.5320 -1.4133
H 0.7563 0.4516 -3.7190
H 2.3826 0.7765 -1.2573
C -2.5518 0.7379 1.8813
H -0.6180 1.4350 -4.0889
H -0.8325 -1.1705 -1.0007
C 2.8879 0.8627 1.3787
H -0.8304 1.8621 -0.0103
H 0.4126 -1.3801 1.2132
C -0.7854 0.4198 -2.3399
C -3.7261 -0.1429 2.1628
C 1.2273 -0.8158 0.7526
H -5.8130 -0.4334 2.2185
N 1.9813 -0.1797 1.8377

Structure: C=CCNC[C@@]12CNCN[C@@H]1CCC[C@@H]2C(N)=O